Computed effects of one substituent (isolated molecules, 298.15 K, ±0.5 kcal/mol)

Bond dissociation enthalpy

substituent: molecule, product, bond dissociation enthalpy (kcal/mol)
2-thienyl: CC(=O)OC(C)c1cccs1, CC(=O)O[CH]c1cccs1 + [CH3], 76.4
phenyl: CC(=O)OC(C)c1ccccc1, CC(=O)O[CH]c1ccccc1 + [CH3], 77.9
chloromethyl: CC(=O)OC(C)CCl, CC(=O)O[CH]CCl + [CH3], 88.4
hydroxy: CC(=O)OC(C)O, CC(=O)O[CH]O + [CH3], 92.3
methylsulfonyl: CC(=O)OC(C)S(C)(=O)=O, CC(=O)O[CH]S(C)(=O)=O + [CH3], 92.7

Deprotonation enthalpy

substituent: molecule, product, deprotonation enthalpy (kcal/mol)
nitro: NC(=O)N1CCOC([N+](=O)[O-])C1, NC(=O)N1CCO[C-]([N+](=O)[O-])C1, 342.6
formyl: NC(=O)N1CCOC(C=O)C1, NC(=O)N1CCO[C-](C=O)C1, 346.2
carboxy: NC(=O)N1CCOC(C(=O)O)C1, NC(=O)N1CCO[C-](C(=O)O)C1, 353.9
methoxycarbonyl: COC(=O)C1CN(C(N)=O)CCO1, COC(=O)[C-]1CN(C(N)=O)CCO1, 359.0
cyano: N#CC1CN(C(N)=O)CCO1, N#C[C-]1CN(C(N)=O)CCO1, 361.5

Oxime formation with NO

substituent: molecule, product, reaction enthalpy (kcal/mol)
H: O=CCC(=O)O, O=C(O)CC=NO + O, -14.8
4-(trifluoromethyl)phenyl: O=C(O)CC(=O)c1ccc(C(F)(F)F)cc1, O=C(O)CC(=NO)c1ccc(C(F)(F)F)cc1 + O, -11.8
methyl: CC(=O)CC(=O)O, CC(CC(=O)O)=NO + O, -11.6
isopropyl: CC(C)C(=O)CC(=O)O, CC(C)C(CC(=O)O)=NO + O, -10.9
4-methoxyphenyl: COc1ccc(C(=O)CC(=O)O)cc1, COc1ccc(C(CC(=O)O)=NO)cc1 + O, -9.4